## Isomers, computed (gas phase, 298.15 K)

### C9H14O (±0.8 kJ/mol)

isomer: enthalpy above the lowest of these (kJ/mol)
C/C(=C/C1CCC1)[C@@H]1CO1: 4
C/C(=C\C1CCC1)[C@@H]1CO1: 0

### C11H10F3NO3 (±1.2 kJ/mol)

CC(=O)O/C(Cc1ccc(C(F)(F)F)cc1)=N/O: 2
CC(=O)O/C(Cc1ccc(C(F)(F)F)cc1)=N\O: 0

### C9H9N5OS (±1.1 kJ/mol)

C(=N\[C@@H]1CCc2nscc2C1)/c1nnno1: 0
C(=N/[C@@H]1CCc2nscc2C1)/c1nnno1: 12

### C10H11NOS (±2 kJ/mol)

CSCC(=O)/C=C/c1ccncc1: 40
CC(=O)N/C=C/C=C/c1cccs1: 10
C[S@@](=O)/C=C/C=C/c1ccncc1: 143
Nc1ccc(/C=C/C(=O)CS)cc1: 0
CS/C=C/C(=O)Cc1ccncc1: 43